## Reaction enthalpies from bond strengths (calculated, isolated molecules, 298.15 K, bond dissociation enthalpies in kcal/mol, ±0.6 kcal/mol)

COC(=O)C1CC(=O)N(c2ccccc2)C1 + O -> COC(=O)O + O=C1CCCN1c1ccccc1; broken C-C in COC(=O)C1CC(=O)N(c2ccccc2)C1 90.9, O-H in O 118.6; formed C-O in COC(=O)O 111.9, C-H in O=C1CCCN1c1ccccc1 98.3; ΔH 209.5 - 210.2 = -0.7 kcal/mol

NCCC(O)CC(N)=O + Cl -> NCCCl + NC(=O)CCO; broken C-C in NCCC(O)CC(N)=O 89.0, Cl-H in Cl 103.0; formed C-Cl in NCCCl 86.0, C-H in NC(=O)CCO 94.1; ΔH 192.0 - 180.1 = 11.9 kcal/mol

Fc1cncc(-c2ccccc2)c1 + [H][H] -> c1ccc(-c2cccnc2)cc1 + F; broken C-F in Fc1cncc(-c2ccccc2)c1 125.3, H-H in [H][H] 104.1; formed C-H in c1ccc(-c2cccnc2)cc1 113.0, F-H in F 136.3; ΔH 229.4 - 249.3 = -19.9 kcal/mol

CC(=O)CC(=O)C=CCOC(C)=O + O -> CC(=O)OCC=CO + CC(=O)CC=O; broken C-C in CC(=O)CC(=O)C=CCOC(C)=O 97.9, O-H in O 118.6; formed C-O in CC(=O)OCC=CO 114.6, C-H in CC(=O)CC=O 89.0; ΔH 216.5 - 203.6 = 12.9 kcal/mol